Computed electron affinities of radicals (gas phase, 298.15 K, ±0.02 eV):

| radical | anion | electron affinity (eV) |
| --- | --- | --- |
| [CH2]C(=O)CCSC(C)=O | [CH2-]C(=O)CCSC(C)=O | 2.057 |
| CC(=O)[CH]CSC(C)=O | CC(=O)[CH-]CSC(C)=O | 2.112 |
| [CH2]C(=O)SCCC(C)=O | [CH2-]C(=O)SCCC(C)=O | 2.383 |
| [O]c1ccc(Br)o1 | [O-]c1ccc(Br)o1 | 2.052 |
| CC(C)C1[CH]C(=O)OC1 | CC(C)C1[CH-]C(=O)OC1 | 1.845 |
| [NH]Cc1csc(F)n1 | [NH-]Cc1csc(F)n1 | 1.094 |
| [NH]S(=O)(=O)c1nncs1 | [NH-]S(=O)(=O)c1nncs1 | 3.962 |